Reaction enthalpies from bond strengths, computed (gas phase, 298.15 K, bond dissociation enthalpies in kJ/mol, machine-learned potential, ±2 kJ/mol)

CC(=O)N1CCC(C#N)CC1=O + ClCl (chlorine) -> Cl (hydrogen chloride) + CC(=O)N1CC(Cl)C(C#N)CC1=O
Broken: H-C in CC(=O)N1CCC(C#N)CC1=O 418.6, Cl-Cl in ClCl (chlorine) 242.0
Formed: H-Cl in Cl (hydrogen chloride) 431.1, C-Cl in CC(=O)N1CC(Cl)C(C#N)CC1=O 347.0
ΔH = 660.6 - 778.1 = -117.5 kJ/mol

O=[N+]([O-])c1cccc(S(=O)(=O)NCS)c1 + N (ammonia) -> NCNS(=O)(=O)c1cccc([N+](=O)[O-])c1 + S (hydrogen sulfide)
Broken: C-S in O=[N+]([O-])c1cccc(S(=O)(=O)NCS)c1 292.3, N-H in N (ammonia) 448.6
Formed: C-N in NCNS(=O)(=O)c1cccc([N+](=O)[O-])c1 350.8, S-H in S (hydrogen sulfide) 380.5
ΔH = 740.9 - 731.3 = 9.6 kJ/mol

O=[N+]([O-])c1ccnc(Cl)n1 + F (hydrogen fluoride) -> O=[N+]([O-])c1cc(F)nc(Cl)n1 + [H][H] (hydrogen)
Broken: C-H in O=[N+]([O-])c1ccnc(Cl)n1 456.1, F-H in F (hydrogen fluoride) 570.3
Formed: C-F in O=[N+]([O-])c1cc(F)nc(Cl)n1 528.3, H-H in [H][H] (hydrogen) 435.4
ΔH = 1026.4 - 963.7 = 62.7 kJ/mol

COc1cncc(N)c1 + F (hydrogen fluoride) -> CF (fluoromethane) + Nc1cncc(O)c1
Broken: C-O in COc1cncc(N)c1 269.6, F-H in F (hydrogen fluoride) 570.3
Formed: C-F in CF (fluoromethane) 461.5, O-H in Nc1cncc(O)c1 365.1
ΔH = 839.9 - 826.6 = 13.3 kJ/mol

CC(C)(C)C1CN(Cc2ccccc2)CCO1 + Cl (hydrogen chloride) -> CC(C)(C)C1CN(Cc2cccc(Cl)c2)CCO1 + [H][H] (hydrogen)
Broken: C-H in CC(C)(C)C1CN(Cc2ccccc2)CCO1 470.0, Cl-H in Cl (hydrogen chloride) 431.1
Formed: C-Cl in CC(C)(C)C1CN(Cc2cccc(Cl)c2)CCO1 405.6, H-H in [H][H] (hydrogen) 435.4
ΔH = 901.1 - 841.0 = 60.1 kJ/mol

CC(=O)Oc1ccc2nc(C3CC3)[nH]c2c1 + OO (hydrogen peroxide) -> Oc1ccc2nc(C3CC3)[nH]c2c1 + CC(=O)OO (peracetic acid)
Broken: C-O in CC(=O)Oc1ccc2nc(C3CC3)[nH]c2c1 418.2, O-O in OO (hydrogen peroxide) 209.5
Formed: C-O in Oc1ccc2nc(C3CC3)[nH]c2c1 461.6, O-O in CC(=O)OO (peracetic acid) 191.6
ΔH = 627.7 - 653.2 = -25.5 kJ/mol

CC(C)CNC(=O)C(N)N(C)C + C (methane) -> CNCC(C)C + CN(C)C(N)C=O
Broken: N-C in CC(C)CNC(=O)C(N)N(C)C 420.4, C-H in C (methane) 438.0
Formed: N-C in CNCC(C)C 337.9, C-H in CN(C)C(N)C=O 377.1
ΔH = 858.4 - 715.0 = 143.4 kJ/mol

C[Si](C)(C)c1ccco1 (2-trimethylsilylfuran) + CCl (chloromethane) -> C (methane) + C[Si](C)(CCl)c1ccco1
Broken: H-C in C[Si](C)(C)c1ccco1 (2-trimethylsilylfuran) 425.6, C-Cl in CCl (chloromethane) 349.7
Formed: H-C in C (methane) 438.0, C-Cl in C[Si](C)(CCl)c1ccco1 343.7
ΔH = 775.3 - 781.7 = -6.4 kJ/mol

CC(C)c1cocc1CN + Cl (hydrogen chloride) -> NCCl + CC(C)c1ccoc1
Broken: C-C in CC(C)c1cocc1CN 425.6, Cl-H in Cl (hydrogen chloride) 431.1
Formed: C-Cl in NCCl 342.8, C-H in CC(C)c1ccoc1 499.6
ΔH = 856.7 - 842.4 = 14.3 kJ/mol

C=C(C)CC(=O)OCCC + Cl (hydrogen chloride) -> C=C(C)CC(=O)OCCl + CC (ethane)
Broken: C-C in C=C(C)CC(=O)OCCC 373.3, Cl-H in Cl (hydrogen chloride) 431.1
Formed: C-Cl in C=C(C)CC(=O)OCCl 345.6, C-H in CC (ethane) 422.8
ΔH = 804.4 - 768.4 = 36.0 kJ/mol